Distorted molecules: computed positions (bohr) and forces (hartree/bohr, ±0.00018); atoms in the order of the SMILES, hydrogens last

NC[C@@H](CC1CCC1)Oc1ccccc1

Energy above the relaxed shape: 0.0090 hartree

Positions:
N1 3.153 2.855 -5.301
C2 1.355 0.769 -5.443
C3 0.358 0.175 -2.829
C4 -1.592 -1.928 -2.824
C5 -2.484 -2.509 -0.106
C6 -4.962 -4.151 0.102
C7 -5.833 -2.394 2.264
C8 -4.066 -0.338 1.188
O9 2.466 -0.606 -1.302
C10 2.889 0.644 0.922
C11 3.588 -0.818 2.996
C12 4.124 0.337 5.290
C13 3.953 2.949 5.536
C14 3.272 4.396 3.453
C15 2.752 3.266 1.137
H16 3.768 3.327 -7.045
H17 4.688 2.287 -4.311
H18 -0.228 1.343 -6.630
H19 2.150 -0.969 -6.245
H20 -0.457 1.886 -2.017
H21 -3.153 -1.372 -4.063
H22 -0.742 -3.633 -3.624
H23 -1.090 -3.146 1.013
H24 -6.199 -3.979 -1.538
H25 -4.670 -6.142 0.521
H26 -5.163 -3.068 4.089
H27 -7.838 -1.964 2.405
H28 -5.059 0.867 -0.160
H29 -3.020 0.845 2.509
H30 3.696 -2.847 2.774
H31 4.657 -0.810 6.894
H32 4.357 3.846 7.325
H33 3.165 6.431 3.614
H34 2.289 4.402 -0.498

Forces:
N1 -0.0003 0.0003 0.0001
C2 0.0004 0.0000 0.0002
C3 0.0003 0.0004 -0.0019
C4 0.0076 -0.0058 0.0143
C5 -0.0850 0.0383 -0.0678
C6 0.0136 -0.0014 0.0088
C7 0.0003 0.0001 -0.0019
C8 0.0121 -0.0075 0.0072
O9 0.0004 -0.0002 0.0007
C10 0.0002 0.0004 -0.0001
C11 -0.0002 -0.0004 -0.0005
C12 -0.0002 0.0000 0.0002
C13 0.0002 0.0000 0.0003
C14 -0.0001 0.0009 0.0001
C15 -0.0004 -0.0003 -0.0007
H16 0.0001 0.0000 -0.0004
H17 0.0002 -0.0001 0.0002
H18 -0.0001 0.0000 -0.0001
H19 -0.0001 0.0001 0.0001
H20 -0.0001 -0.0002 -0.0001
H21 -0.0018 -0.0012 0.0053
H22 0.0007 0.0005 -0.0019
H23 0.0498 -0.0228 0.0398
H24 0.0044 0.0021 -0.0015
H25 -0.0030 -0.0013 0.0009
H26 0.0001 0.0000 -0.0001
H27 -0.0002 0.0001 0.0000
H28 0.0033 -0.0029 -0.0027
H29 -0.0026 0.0014 0.0014
H30 0.0001 0.0002 0.0001
H31 0.0001 -0.0001 0.0001
H32 0.0000 -0.0001 -0.0001
H33 0.0000 -0.0004 0.0000
H34 0.0002 -0.0002 0.0004

C=C(C)/C=C\C=C/OC

Energy above the relaxed shape: 0.3493 hartree

Positions:
C1 -6.215 2.879 -1.090
C2 -4.266 1.736 -0.009
C3 -3.441 1.273 3.068
C4 -2.108 0.940 -1.978
C5 -0.126 -0.198 -1.605
C6 1.420 -0.525 0.580
C7 3.881 -1.729 0.475
O8 4.635 -2.409 -1.454
C9 7.248 -3.043 -1.003
H10 -6.556 3.089 -2.763
H11 -8.213 3.377 0.498
H12 -3.284 -0.336 3.292
H13 -2.344 3.016 3.318
H14 -5.791 2.762 3.587
H15 -2.853 1.347 -3.876
H16 0.912 -0.333 -3.450
H17 0.398 -0.283 2.790
H18 4.544 -2.241 2.347
H19 8.113 -3.578 -2.840
H20 7.138 -4.762 -0.073
H21 8.656 -1.481 -0.163

Forces:
C1 -0.0443 -0.0150 0.2621
C2 0.0834 -0.0263 -0.0007
C3 -0.1500 0.3874 -0.1235
C4 -0.2121 0.0888 0.0040
C5 0.1678 -0.0469 -0.0180
C6 0.0216 -0.0358 0.0885
C7 -0.2322 0.1250 0.2398
O8 0.1505 -0.0735 -0.2116
C9 0.0543 0.0217 -0.0579
H10 -0.0321 0.0248 -0.1885
H11 0.0644 -0.0115 -0.0526
H12 0.0321 -0.2775 0.0618
H13 0.0164 -0.0294 0.0116
H14 0.0576 -0.0577 0.0072
H15 0.0103 -0.0051 0.0054
H16 -0.0006 -0.0127 0.0195
H17 0.0437 -0.0070 -0.0737
H18 0.0159 -0.0001 -0.0032
H19 -0.0084 0.0091 0.0069
H20 0.0083 -0.0266 0.0341
H21 -0.0465 -0.0317 -0.0112

C[C@@H]1[C@@H]2[C@H](C3CC3)[C@H]12

Energy above the relaxed shape: 0.2795 hartree

Positions:
C1 -1.094 -0.085 3.946
C2 1.466 -0.089 2.817
C3 2.935 0.698 0.508
C4 1.583 -1.300 -1.375
C5 -1.027 -0.365 -2.100
C6 -1.590 0.891 -4.276
C7 -2.432 1.423 -1.583
C8 2.267 -2.353 1.274
H9 -2.383 -0.475 2.353
H10 -1.596 -0.897 6.011
H11 -0.898 2.397 4.286
H12 2.790 0.187 4.627
H13 4.683 1.251 0.295
H14 2.812 -1.689 -2.985
H15 -2.581 -2.479 -2.087
H16 -0.211 1.674 -5.040
H17 -2.959 0.202 -5.785
H18 -4.198 1.820 -1.310
H19 -1.633 2.971 -0.930
H20 3.909 -3.984 1.171

Forces:
C1 -0.0232 0.1002 0.0116
C2 0.0906 -0.0474 0.0823
C3 -0.1357 -0.0904 -0.0093
C4 0.0102 0.0588 0.0440
C5 0.0903 -0.3842 0.0034
C6 -0.1432 -0.0337 -0.0389
C7 -0.0666 0.1836 -0.0023
C8 0.0501 -0.0058 -0.0636
H9 -0.0099 0.0005 0.0244
H10 0.0230 0.0112 -0.0579
H11 -0.0312 -0.0641 -0.0029
H12 -0.0186 -0.0060 -0.0377
H13 0.0882 0.0301 0.0016
H14 -0.0074 -0.0101 0.0034
H15 0.0481 0.0468 0.0014
H16 0.1199 0.0884 -0.0616
H17 0.0160 0.0050 0.0317
H18 -0.1099 -0.0127 0.0199
H19 0.0515 0.0780 0.0331
H20 -0.0420 0.0519 0.0176